Calculated positions (Å), relaxed molecules. Atoms in the order of the SMILES, hydrogens last

{"atoms": ["C", "N", "C", "C", "C", "N", "C", "F", "F", "F", "H", "H", "H", "H", "H"],
 "positions": [[0.749, -0.043, -2.128], [0.712, -0.682, -0.824], [-0.036, -0.283, 0.111], [-0.001, -1.016, 1.435], [0.548, -0.185, 2.507], [0.994, 0.482, 3.34], [-1.006, 0.897, 0.014], [-1.718, 1.024, 1.134], [-0.365, 2.046, -0.192], [-1.872, 0.726, -0.99], [0.415, -0.777, -2.858], [1.791, 0.179, -2.346], [0.158, 0.863, -2.229], [0.63, -1.89, 1.299], [-0.999, -1.34, 1.727]]}

Bonds of each atom but hydrogen, with their lengths:
C1: N2 1.453, H11 1.088, H12 1.087, H13 1.086
N2: C1 1.453, C3 1.262
C3: N2 1.262, C4 1.514, C7 1.531
C4: C3 1.514, C5 1.463, H14 1.087, H15 1.089
C5: C4 1.463, N6 1.157
N6: C5 1.157
C7: C3 1.531, F8 1.333, F9 1.332, F10 1.337
F8: C7 1.333
F9: C7 1.332
F10: C7 1.337

Double bond: N2=C3
Triple bond: C5#N6

SMILES: C/N=C(/CC#N)C(F)(F)F


{"atoms": ["C", "C", "C", "C", "O", "N", "C", "C", "C", "C", "C", "C", "C", "F", "F", "F", "C", "C", "H", "H", "H", "H", "H", "H", "H", "H", "H", "H", "H", "H"],
 "positions": [[3.387, -1.563, -1.726], [3.464, -1.024, -0.511], [2.835, -1.635, 0.714], [3.895, -2.422, 1.463], [4.149, -2.252, 2.628], [2.268, -0.667, 1.604], [1.04, -0.103, 1.364], [0.327, -0.206, 0.226], [-0.959, 0.448, -0.001], [-1.447, 1.491, 0.798], [-2.682, 2.068, 0.546], [-3.457, 1.623, -0.519], [-4.767, 2.27, -0.835], [-5.688, 1.375, -1.216], [-4.66, 3.155, -1.839], [-5.269, 2.935, 0.212], [-2.985, 0.601, -1.337], [-1.752, 0.025, -1.076], [3.887, -1.115, -2.571], [2.813, -2.464, -1.906], [4.025, -0.114, -0.337], [2.087, -2.375, 0.387], [4.43, -3.169, 0.855], [2.554, -0.778, 2.564], [0.668, 0.48, 2.196], [0.704, -0.808, -0.59], [-0.851, 1.872, 1.615], [-3.041, 2.87, 1.174], [-3.582, 0.255, -2.168], [-1.392, -0.775, -1.711]]}

Bonds of each atom but hydrogen, with their lengths:
C1: C2 1.331, H19 1.079, H20 1.083
C2: C1 1.331, C3 1.507, H21 1.083
C3: C2 1.507, C4 1.518, N6 1.432, H22 1.102
C4: C3 1.518, O5 1.204, H23 1.102
O5: C4 1.204
N6: C3 1.432, C7 1.372, H24 1.008
C7: N6 1.372, C8 1.347, H25 1.082
C8: C7 1.347, C9 1.460, H26 1.082
C9: C8 1.460, C10 1.402, C18 1.401
C10: C9 1.402, C11 1.386, H27 1.081
C11: C10 1.386, C12 1.390, H28 1.080
C12: C11 1.390, C13 1.495, C17 1.392
C13: C12 1.495, F14 1.340, F15 1.343, F16 1.338
F14: C13 1.340
F15: C13 1.343
F16: C13 1.338
C17: C12 1.392, C18 1.386, H29 1.080
C18: C9 1.401, C17 1.386, H30 1.083

Double bonds: C1=C2, C4=O5, C7=C8
Aromatic bonds: C9:C10, C9:C18, C10:C11, C11:C12, C12:C17, C17:C18

SMILES: C=C[C@@H](C=O)N/C=C/c1ccc(C(F)(F)F)cc1


{"atoms": ["N", "C", "C", "C", "C", "C", "C", "O", "H", "H", "H", "H", "H", "H", "H", "H", "H", "H", "H"],
 "positions": [[2.753, -1.115, -1.691], [1.683, -1.963, -1.436], [0.502, -1.622, -0.891], [0.113, -0.275, -0.523], [-1.082, 0.057, -0.007], [-1.463, 1.441, 0.412], [-1.547, 1.552, 1.931], [-0.298, 1.304, 2.549], [2.53, -0.137, -1.767], [3.359, -1.417, -2.433], [1.885, -3.001, -1.658], [-0.208, -2.416, -0.709], [0.829, 0.527, -0.675], [-1.814, -0.728, 0.164], [-0.724, 2.157, 0.048], [-2.432, 1.713, -0.01], [-1.832, 2.562, 2.221], [-2.31, 0.864, 2.31], [0.055, 0.497, 2.165]]}

Bonds of each atom but hydrogen, with their lengths:
N1: C2 1.389, H9 1.006, H10 1.004
C2: N1 1.389, C3 1.345, H11 1.081
C3: C2 1.345, C4 1.450, H12 1.081
C4: C3 1.450, C5 1.343, H13 1.086
C5: C4 1.343, C6 1.495, H14 1.087
C6: C5 1.495, C7 1.525, H15 1.091, H16 1.091
C7: C6 1.525, O8 1.415, H17 1.089, H18 1.095
O8: C7 1.415, H19 0.961

Double bonds: C2=C3, C4=C5

SMILES: N/C=C\C=C\CCO